## Tautomeric equilibria (computed, isolated molecules, 298.15 K, machine-learned potential, ±3 kJ/mol)

| tautomer A | tautomer B | ΔH (A to B) (kJ/mol) | ΔG (A to B) (kJ/mol) |
| --- | --- | --- | --- |
| CC(=O)c1cccc2c1=NC(C(C)=O)C=2 | CC(=O)c1cc2cccc(C(C)=O)c2[nH]1 | -161 | -160 |
| C=C(O)C1=CC2=CC=CC(C(C)=O)C2=N1 | CC(=O)c1cc2cccc(C(C)=O)c2[nH]1 | -220 | -220 |
| C=C(O)C1=CC2=CC=CC(C(=C)O)C2=N1 | CC(=O)c1cc2cccc(C(C)=O)c2[nH]1 | -263 | -267 |
| CC(=O)c1cc2cccc(C(=N)O)c2[nH]1 | CC(=O)c1cc2cccc(C(N)=O)c2[nH]1 | -53 | -54 |
| C=C(O)c1cc2cccc(C(=N)O)c2[nH]1 | CC(=O)c1cc2cccc(C(N)=O)c2[nH]1 | -112 | -116 |
| CC(O)=C1C=c2cccc(C(=N)O)c2=N1 | CC(=O)c1cc2cccc(C(N)=O)c2[nH]1 | -147 | -151 |
| C=C(O)C1C=c2cccc(C)c2=N1 | CC(=O)c1cc2cccc(C)c2[nH]1 | -184 | -187 |
| C=C(O)c1cc2cccc(C)c2[nH]1 | CC(=O)c1cc2cccc(C)c2[nH]1 | -66 | -68 |
| CC(O)=C1C=c2cccc(C)c2=N1 | CC(=O)c1cc2cccc(C)c2[nH]1 | -94 | -97 |
| CC(=O)C1C=c2cccc(C)c2=N1 | CC(=O)c1cc2cccc(C)c2[nH]1 | -137 | -137 |